## Tautomeric equilibria (calculated, isolated molecules, 298.15 K, machine-learned potential, ±0.02 eV)

{"tautomer_a": "C=C(O)OCN=C(O)CCC", "tautomer_b": "CCCC(=O)NCOC(C)=O", "delta_h_a_to_b_ev": -1.774, "delta_g_a_to_b_ev": -1.816}
{"tautomer_a": "C=C(O)OCNC(=O)CCC", "tautomer_b": "CCCC(=O)NCOC(C)=O", "delta_h_a_to_b_ev": -1.143, "delta_g_a_to_b_ev": -1.185}
{"tautomer_a": "C=C(O)OCNC(O)=CCC", "tautomer_b": "CCCC(=O)NCOC(C)=O", "delta_h_a_to_b_ev": -2.258, "delta_g_a_to_b_ev": -2.272}
{"tautomer_a": "CCCC(O)=NCOC(C)=O", "tautomer_b": "CCCC(=O)NCOC(C)=O", "delta_h_a_to_b_ev": -0.703, "delta_g_a_to_b_ev": -0.703}
{"tautomer_a": "NCCNC(=O)C(N)=CO", "tautomer_b": "NCCNC(=O)C(N)C=O", "delta_h_a_to_b_ev": 0.025, "delta_g_a_to_b_ev": 0.009}
{"tautomer_a": "NCCN=C(O)C(N)=CO", "tautomer_b": "NCCNC(=O)C(N)C=O", "delta_h_a_to_b_ev": -0.561, "delta_g_a_to_b_ev": -0.585}
{"tautomer_a": "N=C(CO)C(O)=NCCN", "tautomer_b": "NCCNC(=O)C(N)C=O", "delta_h_a_to_b_ev": -0.667, "delta_g_a_to_b_ev": -0.673}
{"tautomer_a": "CC(C)(C)C(N)=COc1ccccc1", "tautomer_b": "CC(C)(C)C(=N)COc1ccccc1", "delta_h_a_to_b_ev": -0.056, "delta_g_a_to_b_ev": -0.034}
{"tautomer_a": "CC1=CC1=C(O)O", "tautomer_b": "CC1=CC1C(=O)O", "delta_h_a_to_b_ev": -1.748, "delta_g_a_to_b_ev": -1.727}
{"tautomer_a": "C=C(O)ON1CC(C(F)(F)F)CC1=O", "tautomer_b": "CC(=O)ON1CC(C(F)(F)F)CC1=O", "delta_h_a_to_b_ev": -1.013, "delta_g_a_to_b_ev": -1.040}
{"tautomer_a": "CC(=O)ON1CC(C(F)(F)F)C=C1O", "tautomer_b": "CC(=O)ON1CC(C(F)(F)F)CC1=O", "delta_h_a_to_b_ev": -0.804, "delta_g_a_to_b_ev": -0.808}
{"tautomer_a": "C=C(O)ON1CC(C(F)(F)F)C=C1O", "tautomer_b": "CC(=O)ON1CC(C(F)(F)F)CC1=O", "delta_h_a_to_b_ev": -1.897, "delta_g_a_to_b_ev": -1.916}